Tautomeric equilibria, calculated (isolated molecules, 298.15 K, ±0.014 to 0.03 eV)

tautomer A: tautomer B | ΔH (A to B) (eV) | ΔG (A to B) (eV)
NCC=C(O)CCc1ccccc1: NCCC(=O)CCc1ccccc1 | -0.324 | -0.315
NCCC(O)=CCc1ccccc1: NCCC(=O)CCc1ccccc1 | -0.350 | -0.357
NCC=C(O)CN: NCCC(=O)CN | -0.332 | -0.380
NC=C(O)CCN: NCCC(=O)CN | -0.240 | -0.298
N=CC(O)CCN: NCCC(=O)CN | -0.357 | -0.396
Nc1ccc(C=C(O)Cc2cccs2)cc1: Nc1ccc(CC(=O)Cc2cccs2)cc1 | -0.345 | -0.354
Nc1ccc(CC(O)=Cc2cccs2)cc1: Nc1ccc(CC(=O)Cc2cccs2)cc1 | -0.278 | -0.292
O=[N+]([O-])c1ccc(C=C(O)CBr)cc1: O=C(CBr)Cc1ccc([N+](=O)[O-])cc1 | -0.211 | -0.226
O=[N+]([O-])c1ccc(CC(O)=CBr)cc1: O=C(CBr)Cc1ccc([N+](=O)[O-])cc1 | -0.295 | -0.310
OC(=Cc1cccs1)CBr: O=C(CBr)Cc1cccs1 | -0.186 | -0.200
OC(=CBr)Cc1cccs1: O=C(CBr)Cc1cccs1 | -0.319 | -0.325
O=P(O)(O)CC(O)=CC(F)(F)F: O=C(CC(F)(F)F)CP(=O)(O)O | -0.410 | -0.411
O=P(O)(O)C=C(O)CC(F)(F)F: O=C(CC(F)(F)F)CP(=O)(O)O | -0.060 | -0.065
OC(=CC1CCC1)CC(F)F: O=C(CC(F)F)CC1CCC1 | -0.425 | -0.426
OC(=CC(F)F)CC1CCC1: O=C(CC(F)F)CC1CCC1 | -0.427 | -0.447
OC(=CC(F)(F)F)CC1CC1: O=C(CC1CC1)CC(F)(F)F | -0.321 | -0.328
OC(=CC1CC1)CC(F)(F)F: O=C(CC1CC1)CC(F)(F)F | -0.297 | -0.303
OC(=CC1CC1)CC1CC1: O=C(CC1CC1)CC1CC1 | -0.359 | -0.360
OCCCC(O)=Cc1ccc(C(F)(F)F)cc1: O=C(CCCO)Cc1ccc(C(F)(F)F)cc1 | -0.293 | -0.330
OCCC=C(O)Cc1ccc(C(F)(F)F)cc1: O=C(CCCO)Cc1ccc(C(F)(F)F)cc1 | -0.383 | -0.397
OCC=C(O)C=C(O)OO: O=C(CCO)CC(=O)OO | -1.203 | -1.197
O=C(CC(O)=CCO)OO: O=C(CCO)CC(=O)OO | -0.357 | -0.366
O=C(C=C(O)CCO)OO: O=C(CCO)CC(=O)OO | 0.050 | 0.008
OCC=C(O)CCCO: O=C(CCO)CCCO | -0.460 | -0.492
OCCC=C(O)CCO: O=C(CCO)CCCO | -0.381 | -0.413